Enthalpies of isomers of C7H10NOP, calculated (isolated molecules, 298.15 K, machine-learned potential, ±0.02 eV):

| isomer | ΔH relative to the lowest isomer listed (eV) |
| --- | --- |
| C#CC[C@](O)(C#N)P(C)C | 2.385 |
| CP(C)n1ccc(=O)cc1 | 0.245 |
| CP(C)c1cc[nH]c(=O)c1 | 0.000 |